## Electron affinities of radicals, calculated (gas phase, 298.15 K, ±0.02 eV)

{"radical": "[CH2]C(=O)c1c[nH]c(Cc2ccccc2)n1", "anion": "[CH2-]C(=O)c1c[nH]c(Cc2ccccc2)n1", "electron_affinity_ev": 1.730}
{"radical": "CC(=O)C1=C[N]C(Cc2ccccc2)=N1", "anion": "CC(=O)c1c[n-]c(Cc2ccccc2)n1", "electron_affinity_ev": 3.224}
{"radical": "[CH2]C(=O)c1c[nH]c(F)n1", "anion": "[CH2-]C(=O)c1c[nH]c(F)n1", "electron_affinity_ev": 1.906}
{"radical": "CC(=O)C1=C[N]C(F)=N1", "anion": "CC(=O)c1c[n-]c(F)n1", "electron_affinity_ev": 3.375}
{"radical": "[CH2]C(=O)c1c[nH]c(N(C)C)n1", "anion": "[CH2-]C(=O)c1c[nH]c(N(C)C)n1", "electron_affinity_ev": 1.662}
{"radical": "CC(=O)C1=C[N]C(N(C)C)=N1", "anion": "CC(=O)c1c[n-]c(N(C)C)n1", "electron_affinity_ev": 2.390}
{"radical": "[CH2]C(=O)c1c[nH]c(O)n1", "anion": "[CH2-]C(=O)c1c[nH]c(O)n1", "electron_affinity_ev": 1.769}
{"radical": "CC(=O)C1=C[N]C(O)=N1", "anion": "CC(=O)c1c[n-]c(O)n1", "electron_affinity_ev": 2.932}
{"radical": "CC(=O)c1c[nH]c([O])n1", "anion": "CC(=O)c1c[nH]c([O-])n1", "electron_affinity_ev": 2.547}